Conformers (calculated, isolated molecules, atoms numbered as in the SMILES, hydrogens last, ±0.4 kJ/mol):

CCCNc1cccc(C#N)c1:

conformer: shape, relative energy (kJ/mol)
1: C1-C2-C3-N4 180°; C2-C3-N4-C5 -174°; C3-N4-C5-C6 166°, 0.0
2: C1-C2-C3-N4 180°; C2-C3-N4-C5 -174°; C3-N4-C5-C6 -16°, 0.8
3: C1-C2-C3-N4 -61°; C2-C3-N4-C5 -65°; C3-N4-C5-C6 162°, 1.0
4: C1-C2-C3-N4 65°; C2-C3-N4-C5 177°; C3-N4-C5-C6 -164°, 1.3
5: C1-C2-C3-N4 178°; C2-C3-N4-C5 -67°; C3-N4-C5-C6 162°, 1.3

CCCNc1cccc(C)c1:

1: C1-C2-C3-N4 180°; C2-C3-N4-C5 174°; C3-N4-C5-C6 -163°, 0.0
2: C1-C2-C3-N4 -180°; C2-C3-N4-C5 -174°; C3-N4-C5-C6 -19°, 0.1
3: C1-C2-C3-N4 -62°; C2-C3-N4-C5 -63°; C3-N4-C5-C6 159°, 0.8
4: C1-C2-C3-N4 -62°; C2-C3-N4-C5 -63°; C3-N4-C5-C6 -24°, 0.8
5: C1-C2-C3-N4 65°; C2-C3-N4-C5 176°; C3-N4-C5-C6 -162°, 1.2

CCCNc1cccc(C=O)c1:

1: C1-C2-C3-N4 -180°; C2-C3-N4-C5 176°; C3-N4-C5-C6 -166°; C8-C9-C10-O11 180°, 0.0
2: C1-C2-C3-N4 61°; C2-C3-N4-C5 66°; C3-N4-C5-C6 -163°; C8-C9-C10-O11 179°, 0.7
3: C1-C2-C3-N4 65°; C2-C3-N4-C5 178°; C3-N4-C5-C6 -165°; C8-C9-C10-O11 180°, 1.2
4: C1-C2-C3-N4 -180°; C2-C3-N4-C5 174°; C3-N4-C5-C6 19°; C8-C9-C10-O11 -179°, 1.3
5: C1-C2-C3-N4 65°; C2-C3-N4-C5 176°; C3-N4-C5-C6 19°; C8-C9-C10-O11 -179°, 2.4

CCCNc1cccc(CC)c1:

1: C1-C2-C3-N4 180°; C2-C3-N4-C5 -174°; C3-N4-C5-C6 163°; C8-C9-C10-C11 -91°, 0.0
2: C1-C2-C3-N4 -180°; C2-C3-N4-C5 -173°; C3-N4-C5-C6 -19°; C8-C9-C10-C11 -89°, 0.0
3: C1-C2-C3-N4 -61°; C2-C3-N4-C5 -62°; C3-N4-C5-C6 158°; C8-C9-C10-C11 -90°, 0.4
4: C1-C2-C3-N4 61°; C2-C3-N4-C5 63°; C3-N4-C5-C6 -158°; C8-C9-C10-C11 -93°, 0.6
5: C1-C2-C3-N4 65°; C2-C3-N4-C5 176°; C3-N4-C5-C6 19°; C8-C9-C10-C11 -89°, 1.2